Computed conformers of N[C@H]1CCNCNC1 (isolated molecules, atoms numbered as in the SMILES, hydrogens last, machine-learned potential, ±0.4 kJ/mol)

| conformer | shape | ΔE (kJ/mol) |
| --- | --- | --- |
| 1 | H9-N1-C2-C3 55° | 0.00 |
| 2 | H9-N1-C2-C3 -61° | 3.47 |
| 3 | H9-N1-C2-C3 179° | 5.01 |
| 4 | H9-N1-C2-C3 60° | 7.31 |
| 5 | H9-N1-C2-C3 -61° | 10.09 |